Calculated forces (±0.014 nN), one bond to hydrogen stretched or pressed. Atoms in the order of the SMILES, hydrogens last

molecule	bond	relaxed length (pm)	length (pm)	force on H, away from its neighbour (nN)	energy above the relaxed shape (zJ)
CS/C(=C/P(C)C)C1CC1	C6–H16	109.1	141.8	-6.955	155